**Bonds broken and formed (calculated, gas phase, 298.15 K, bond dissociation enthalpies in kJ/mol, from a machine-learned potential, ±2 kJ/mol)**

NCc1csc(Cl)n1 + hydrogen sulfide (S) → Sc1csc(Cl)n1 + methylamine (CN); broken C-C in NCc1csc(Cl)n1 418, S-H in hydrogen sulfide (S) 380; formed C-S in Sc1csc(Cl)n1 374, C-H in methylamine (CN) 388; ΔH 798 - 762 = 36 kJ/mol

NCc1nc(C=O)cs1 + chloromethane (CCl) → methylamine (CN) + O=Cc1csc(CCl)n1; broken N-C in NCc1nc(C=O)cs1 306, C-Cl in chloromethane (CCl) 350; formed N-C in methylamine (CN) 352, C-Cl in O=Cc1csc(CCl)n1 290; ΔH 656 - 642 = 14 kJ/mol